Computed positions (Å), relaxed molecules. Atoms in no particular order

atom x y z
H1 0.480 1.530 -0.156
Cl2 1.520 -0.044 -1.524
N3 1.178 -1.015 2.180
C4 0.443 -0.742 1.331
C5 0.130 0.648 -0.681
H6 -0.779 -1.254 -0.295
Cl7 -1.103 1.180 -1.835
H8 -1.382 0.066 0.713
C9 -0.488 -0.369 0.267

Bonds of each atom but hydrogen, with their lengths:
Cl2: C5 1.767
N3: C4 1.156
C4: N3 1.156, C9 1.462
C5: H1 1.084, Cl2 1.767, Cl7 1.771, C9 1.521
Cl7: C5 1.771
C9: C4 1.462, C5 1.521, H6 1.088, H8 1.090

Triple bond: N3#C4

SMILES: N#CCC(Cl)Cl

Atoms in the order of the SMILES: N3, C4, C9, C5, Cl2, Cl7

atom x y z
C1 0.345 -0.737 -1.309
H2 -1.683 3.926 0.729
C3 -0.832 -0.482 -0.406
H4 0.567 -2.058 2.365
C5 -1.163 0.950 -0.373
H6 0.282 -0.319 -2.305
C7 -1.419 2.128 -0.337
C8 -1.728 3.554 -0.293
O9 2.842 -1.574 0.997
C10 -0.612 -1.008 0.985
H11 -1.391 -0.794 1.705
C12 1.605 -2.015 0.428
H13 2.237 -1.581 -1.631
H14 -1.700 -1.001 -0.831
C15 1.419 -1.432 -0.938
C16 0.464 -1.705 1.346
H17 1.730 -3.097 0.351
H18 2.781 -0.619 1.089
H19 -2.727 3.745 -0.680
H20 -1.017 4.121 -0.892

Bonds of each atom but hydrogen, with their lengths:
C1: C3 1.505, H6 1.082, C15 1.332
C3: C1 1.505, C5 1.470, C10 1.503, H14 1.097
C5: C3 1.470, C7 1.206
C7: C5 1.206, C8 1.460
C8: H2 1.089, C7 1.460, H19 1.088, H20 1.089
O9: C12 1.431, H18 0.961
C10: C3 1.503, H11 1.082, C16 1.332
C12: O9 1.431, C15 1.497, C16 1.497, H17 1.092
C15: C1 1.332, C12 1.497, H13 1.082
C16: H4 1.083, C10 1.332, C12 1.497

Double bonds: C1=C15, C10=C16
Triple bond: C5#C7

SMILES: CC#C[C@@H]1C=C[C@H](O)C=C1

Atoms in the order of the SMILES: C8, C7, C5, C3, C10, C16, C12, O9, C15, C1